# Bond dissociation enthalpy by substituent, calculated (gas phase, 298.15 K, ±2 kJ/mol)

substituent: molecule; product; bond dissociation enthalpy (kJ/mol)
vinyl: C=CCC(C)CSC; C=C[CH]C(C)CSC + [H]; 357
formyl: CSCC(C)CC=O; CSCC(C)[CH]C=O + [H]; 379
mercapto: CSCC(C)CS; CSCC(C)[CH]S + [H]; 395
methoxycarbonyl: COC(=O)CC(C)CSC; COC(=O)[CH]C(C)CSC + [H]; 397
carbamoyl: CSCC(C)CC(N)=O; CSCC(C)[CH]C(N)=O + [H]; 398
acetoxy: CSCC(C)COC(C)=O; CSCC(C)[CH]OC(C)=O + [H]; 411
benzyl: CSCC(C)CCc1ccccc1; CSCC(C)[CH]Cc1ccccc1 + [H]; 413
ethyl: CCCC(C)CSC; CC[CH]C(C)CSC + [H]; 415
isopropyl: CSCC(C)CC(C)C; CSCC(C)[CH]C(C)C + [H]; 416
bromo: CSCC(C)CBr; CSCC(C)[CH]Br + [H]; 417
fluoro: CSCC(C)CF; CSCC(C)[CH]F + [H]; 419
H: CSCC(C)C; [CH2]C(C)CSC + [H]; 426

ethyl: CCCC(=O)NCC(C)(C)C; CCC[C]=O + CC(C)(C)C[NH]; 405
isopropyl: CC(C)CC(=O)NCC(C)(C)C; CC(C)C[C]=O + CC(C)(C)C[NH]; 405
cyclopropyl: CC(C)(C)CNC(=O)CC1CC1; CC(C)(C)C[NH] + O=[C]CC1CC1; 407
vinyl: C=CCC(=O)NCC(C)(C)C; C=CC[C]=O + CC(C)(C)C[NH]; 408
benzyl: CC(C)(C)CNC(=O)CCc1ccccc1; CC(C)(C)C[NH] + O=[C]CCc1ccccc1; 410
dimethylamino: CN(C)CC(=O)NCC(C)(C)C; CN(C)C[C]=O + CC(C)(C)C[NH]; 412
hydroxymethyl: CC(C)(C)CNC(=O)CCO; CC(C)(C)C[NH] + O=[C]CCO; 412
methylthio: CSCC(=O)NCC(C)(C)C; CSC[C]=O + CC(C)(C)C[NH]; 414
chloro: CC(C)(C)CNC(=O)CCl; CC(C)(C)C[NH] + O=[C]CCl; 415
methoxycarbonyl: COC(=O)CC(=O)NCC(C)(C)C; COC(=O)C[C]=O + CC(C)(C)C[NH]; 420
nitro: CC(C)(C)CNC(=O)C[N+](=O)[O-]; CC(C)(C)C[NH] + O=[C]C[N+](=O)[O-]; 422
cyano: CC(C)(C)CNC(=O)CC#N; CC(C)(C)C[NH] + N#CC[C]=O; 424

methylthio: CSCNC(=O)c1cccc(S)c1; CSC[N]C(=O)c1cccc(S)c1 + [H]; 442
tert-butyl: CC(C)(C)CNC(=O)c1cccc(S)c1; CC(C)(C)C[N]C(=O)c1cccc(S)c1 + [H]; 443
isopropyl: CC(C)CNC(=O)c1cccc(S)c1; CC(C)C[N]C(=O)c1cccc(S)c1 + [H]; 443
mercapto: O=C(NCS)c1cccc(S)c1; O=C([N]CS)c1cccc(S)c1 + [H]; 444
ethyl: CCCNC(=O)c1cccc(S)c1; CCC[N]C(=O)c1cccc(S)c1 + [H]; 444
phenyl: O=C(NCc1ccccc1)c1cccc(S)c1; O=C([N]Cc1ccccc1)c1cccc(S)c1 + [H]; 446
cyano: N#CCNC(=O)c1cccc(S)c1; N#CC[N]C(=O)c1cccc(S)c1 + [H]; 448
carbamoyl: NC(=O)CNC(=O)c1cccc(S)c1; NC(=O)C[N]C(=O)c1cccc(S)c1 + [H]; 448
aminomethyl: NCCNC(=O)c1cccc(S)c1; NCC[N]C(=O)c1cccc(S)c1 + [H]; 448
methoxy: COCNC(=O)c1cccc(S)c1; COC[N]C(=O)c1cccc(S)c1 + [H]; 449
acetyl: CC(=O)CNC(=O)c1cccc(S)c1; CC(=O)C[N]C(=O)c1cccc(S)c1 + [H]; 454
methoxycarbonyl: COC(=O)CNC(=O)c1cccc(S)c1; COC(=O)C[N]C(=O)c1cccc(S)c1 + [H]; 462